## Conformers (calculated, isolated molecules, atoms numbered as in the SMILES, hydrogens last, from a machine-learned potential, ±0.004 eV)

### C[C@H]1C[C@](O)(/C=N\c2cc(F)cc([C@H](F)CO)n2)[C@H]2SCS[C@H]12

conformer: shape | relative energy (eV)
1: C3-C4-O5-H30 -165°; C3-C4-C6-N7 -179°; C6-N7-C8-C9 131°; C12-C13-C14-F15 6°; C13-C14-C16-O17 51°; hydrogen bond O5-H···N18 1.78 Å | 0.000
2: C3-C4-O5-H30 151°; C3-C4-C6-N7 -49°; C6-N7-C8-C9 111°; C12-C13-C14-F15 -3°; C13-C14-C16-O17 53° | 0.076
3: C3-C4-O5-H30 151°; C3-C4-C6-N7 -86°; C6-N7-C8-C9 -114°; C12-C13-C14-F15 -15°; C13-C14-C16-O17 -72°; hydrogen bond O17-H···N18 2.01 Å | 0.101
4: C3-C4-O5-H30 177°; C3-C4-C6-N7 122°; C6-N7-C8-C9 -124°; C12-C13-C14-F15 -77°; C13-C14-C16-O17 -67°; hydrogen bond O5-H···N18 2.07 Å | 0.109
5: C3-C4-O5-H30 -70°; C3-C4-C6-N7 49°; C6-N7-C8-C9 -134°; C12-C13-C14-F15 -2°; C13-C14-C16-O17 52°; hydrogen bond O5-H···N18 1.91 Å | 0.205

### NCc1nnc2c(n1)C[C@H]2S(=O)(=O)C1CCCCC1

1: H20-N1-C2-C3 -61°; N1-C2-C3-N4 -133°; C9-C10-S11-O12 -72°; C10-S11-C14-C15 -73°; S11 on C14 equatorial | 0.000
2: H20-N1-C2-C3 -165°; N1-C2-C3-N4 24°; C9-C10-S11-O12 63°; C10-S11-C14-C15 -64°; S11 on C14 equatorial | 0.014
3: H20-N1-C2-C3 63°; N1-C2-C3-N4 -120°; C9-C10-S11-O12 44°; C10-S11-C14-C15 175°; S11 on C14 equatorial | 0.083
4: H20-N1-C2-C3 -48°; N1-C2-C3-N4 30°; C9-C10-S11-O12 -158°; C10-S11-C14-C15 170°; S11 on C14 equatorial | 0.089
5: H20-N1-C2-C3 -177°; N1-C2-C3-N4 -137°; C9-C10-S11-O12 158°; C10-S11-C14-C15 -176°; S11 on C14 equatorial | 0.127

### NNC1(C(=O)N[C@H]2C[C@H]3CSCN[C@H]3[C@H](/C=N/O)C2)CCCCC1

1: H25-N1-N2-C3 -86°; N1-N2-C3-C4 57°; N2-C3-C4-O5 35°; C3-C4-N6-C7 -176°; C4-N6-C7-C8 79°; N2 on C3 axial; C4 on C3 equatorial; N6 on C7 equatorial; C10 on C9 equatorial; N13 on C14 axial; C16 on C15 axial; C8 on C9 axial; C15 on C14 equatorial | 0.000
2: H25-N1-N2-C3 -156°; N1-N2-C3-C4 -58°; N2-C3-C4-O5 -31°; C3-C4-N6-C7 180°; C4-N6-C7-C8 163° | 0.247

### NNC1(C(=O)N[C@H]2C[C@H]3CSCN[C@H]3[C@H](/C=N\O)C2)CCCCC1

1: H25-N1-N2-C3 -85°; N1-N2-C3-C4 57°; N2-C3-C4-O5 34°; C3-C4-N6-C7 -180°; C4-N6-C7-C8 134° | 0.000
2: H25-N1-N2-C3 -80°; N1-N2-C3-C4 -58°; N2-C3-C4-O5 -32°; C3-C4-N6-C7 178°; C4-N6-C7-C8 81° | 0.069
3: H25-N1-N2-C3 -94°; N1-N2-C3-C4 62°; N2-C3-C4-O5 102°; C3-C4-N6-C7 176°; C4-N6-C7-C8 113° | 0.117
4: H25-N1-N2-C3 -79°; N1-N2-C3-C4 -58°; N2-C3-C4-O5 -27°; C3-C4-N6-C7 177°; C4-N6-C7-C8 -62° | 0.181
5: H25-N1-N2-C3 173°; N1-N2-C3-C4 62°; N2-C3-C4-O5 165°; C3-C4-N6-C7 -175°; C4-N6-C7-C8 -65° | 0.191